# Calculated geometry and vibrations (isolated molecules, Å, at the energy minimum)

## C#C[C@@H]1CCC[C@H](Cc2ccccc2)O1, C14H16O

31
C#C[C@@H]1CCC[C@H](Cc2ccccc2)O1
H -2.056 -1.752 -4.107
C 2.570 1.595 1.066
C 0.043 0.350 0.502
C -1.384 0.410 -0.023
C -2.010 -2.013 -0.262
H -2.545 -3.918 -3.013
H -2.008 -2.084 0.819
C 1.461 3.378 3.891
H 0.995 -0.405 -1.269
H -1.541 0.236 -2.740
H 3.247 0.631 -0.747
H 2.705 -0.475 0.504
H 1.475 4.152 4.617
O 0.171 1.435 1.416
C -1.730 -0.786 -0.866
C -2.299 -3.136 -1.027
C 2.491 0.485 0.025
C -2.042 -1.831 -3.029
C -2.315 -3.048 -2.416
H -2.051 0.473 0.837
H 0.914 1.355 -1.162
C 1.426 2.498 3.069
H 0.183 -0.591 1.056
H 2.463 2.573 0.592
H -2.519 -4.076 -0.542
H 3.522 1.579 1.596
C -1.751 -0.710 -2.257
H -1.501 1.330 -0.598
C 1.433 1.431 2.070
H 1.557 0.470 2.587
C 1.097 0.442 -0.589

Vibrational wavenumbers, cm⁻¹: 28, 43, 58, 115, 117, 152, 216, 248, 270, 309, 354, 404, 411, 426, 455, 506, 520, 539, 568, 622, 629, 643, 674, 712, 763, 820, 829, 859, 861, 886, 914, 927, 944, 970, 988, 1005, 1019, 1037, 1050, 1074, 1076, 1107, 1118, 1126, 1149, 1167, 1174, 1199, 1225, 1233, 1249, 1293, 1315, 1328, 1334, 1344, 1356, 1365, 1380, 1392, 1405, 1418, 1478, 1486, 1488, 1497, 1502, 1534, 1632, 1655, 2182, 2956, 2968, 3025, 3031, 3049, 3051, 3087, 3093, 3102, 3103, 3167, 3172, 3185, 3194, 3207, 3464
Zero-point energy: 694.0 kJ/mol
Entropy at 298.15 K (vibrations below 60 cm^-1 counted as 60): 480.9 J/(mol K)
Rotational constants (GHz): 1.637, 0.271, 0.255

## C#C[C@@H]1CCC[C@@H](Cl)O1, C7H9ClO

18
C#C[C@@H]1CCC[C@@H](Cl)O1
C -0.627 1.479 -0.163
H -0.946 0.135 1.504
C -0.328 -0.539 -1.617
C 1.619 -2.083 2.405
H -2.159 0.111 -0.809
Cl 1.036 0.142 -2.623
C 1.260 -1.368 1.505
H -1.351 2.209 0.197
C 0.815 -0.458 0.454
C -0.116 0.623 0.989
H 1.689 0.009 -0.009
H 0.201 2.033 -0.606
H 1.937 -2.726 3.187
H 0.425 1.221 1.721
H -1.551 1.146 -2.104
H -0.803 -1.262 -2.271
O 0.162 -1.257 -0.542
C -1.263 0.585 -1.217

Vibrational wavenumbers, cm⁻¹: 89, 139, 143, 216, 287, 348, 387, 434, 465, 519, 546, 592, 645, 679, 729, 826, 878, 905, 922, 960, 1061, 1073, 1085, 1108, 1155, 1199, 1230, 1284, 1296, 1334, 1368, 1378, 1384, 1402, 1410, 1478, 1488, 1503, 2186, 3030, 3042, 3050, 3053, 3100, 3109, 3116, 3144, 3465
Zero-point energy: 384.2 kJ/mol
Entropy at 298.15 K (vibrations below 60 cm^-1 counted as 60): 380.0 J/(mol K)
Rotational constants (GHz): 2.284, 1.006, 0.816

## C#C[C@@H]1CCC[C@@H](OC(C)=O)O1, C9H12O3

24
C#C[C@@H]1CCC[C@@H](OC(C)=O)O1
H 1.960 1.850 0.903
C 0.689 2.275 -0.699
H -3.876 -0.945 2.577
O -2.627 0.532 0.893
H -0.894 0.271 -0.611
C -2.926 -1.391 2.308
H 3.028 1.107 -1.269
H -2.295 -1.489 3.189
H 2.993 -0.116 0.005
H -0.434 3.752 -2.001
C 1.601 -0.495 -1.597
H -3.076 -2.387 1.897
H 1.117 -1.957 -0.071
C 0.097 3.057 -1.399
C -0.265 -0.355 0.027
H 2.284 -1.163 -2.120
C 2.375 0.454 -0.691
O 0.517 0.469 0.866
O -1.078 -1.114 0.893
C 1.412 1.303 0.137
C 0.599 -1.300 -0.773
H 1.069 0.083 -2.357
H -0.037 -1.914 -1.411
C -2.234 -0.525 1.301

Vibrational wavenumbers, cm⁻¹: 52, 64, 69, 95, 116, 158, 231, 252, 303, 322, 375, 420, 444, 510, 536, 582, 607, 647, 656, 674, 705, 816, 874, 885, 910, 937, 962, 995, 1025, 1064, 1072, 1096, 1112, 1138, 1156, 1219, 1228, 1269, 1288, 1325, 1353, 1372, 1378, 1395, 1404, 1412, 1431, 1480, 1481, 1487, 1490, 1505, 1820, 2170, 3042, 3050, 3051, 3063, 3066, 3092, 3096, 3106, 3111, 3142, 3182, 3463
Zero-point energy: 519.4 kJ/mol
Entropy at 298.15 K (vibrations below 60 cm^-1 counted as 60): 454.5 J/(mol K)
Rotational constants (GHz): 1.608, 0.650, 0.532

## C#C[C@@H]1CCC[C@H](OC(C)=O)O1, C9H12O3

24
C#C[C@@H]1CCC[C@H](OC(C)=O)O1
C 0.488 2.017 -2.062
O -1.361 -2.391 -1.051
C 0.287 -3.974 -0.298
H -0.504 -0.252 2.550
H -1.395 -0.468 0.237
H -0.129 2.263 2.509
C 0.005 0.251 1.728
C -0.426 1.711 1.619
H 1.259 2.421 0.464
C 0.996 2.498 -3.042
C -0.318 -0.449 0.431
O 0.339 0.162 -0.654
H 0.298 -4.334 0.728
H -1.223 1.456 -1.003
C 0.175 2.350 0.372
H 1.081 0.177 1.892
C -0.136 1.491 -0.851
H 1.443 2.906 -3.914
H -0.219 -4.684 -0.942
H -1.517 1.762 1.562
O 0.170 -1.768 0.489
H -0.217 3.355 0.214
C -0.414 -2.653 -0.363
H 1.319 -3.847 -0.616

Vibrational wavenumbers, cm⁻¹: 51, 57, 89, 95, 122, 138, 222, 255, 308, 323, 363, 414, 462, 493, 532, 554, 577, 621, 645, 670, 678, 843, 874, 893, 935, 944, 955, 1019, 1048, 1070, 1073, 1112, 1125, 1146, 1170, 1212, 1225, 1267, 1287, 1329, 1342, 1361, 1380, 1396, 1406, 1417, 1432, 1480, 1481, 1487, 1490, 1504, 1821, 2185, 2981, 3028, 3031, 3053, 3056, 3067, 3095, 3107, 3113, 3143, 3183, 3464
Zero-point energy: 518.6 kJ/mol
Entropy at 298.15 K (vibrations below 60 cm^-1 counted as 60): 455.6 J/(mol K)
Rotational constants (GHz): 1.464, 0.608, 0.471

## C#C[C@@H]1CCC[C@@H](S(C)(=O)=O)O1, C8H12O3S

24
C#C[C@@H]1CCC[C@@H](S(C)(=O)=O)O1
S 1.648 1.518 -0.802
C -1.134 -1.988 -0.411
H -2.469 -2.647 -2.122
C 2.499 0.412 -1.879
C -0.535 1.329 0.798
C 0.234 0.553 -0.255
H 1.830 0.113 -2.681
O 0.747 -0.666 0.236
H 0.159 1.599 1.597
O 2.489 1.791 0.324
C -0.279 -1.546 0.701
O 1.110 2.600 -1.577
H 2.841 -0.442 -1.304
C -1.847 -2.332 -1.321
H -2.164 0.952 2.163
H -0.376 0.384 -1.150
H 0.261 -2.408 1.089
C -1.656 0.448 1.342
H 3.338 0.980 -2.274
H -0.411 -0.722 2.656
H -2.399 0.271 0.561
H -1.876 -1.562 2.136
C -1.086 -0.884 1.814
H -0.924 2.247 0.359

Vibrational wavenumbers, cm⁻¹: 50, 67, 114, 139, 162, 186, 239, 252, 264, 309, 318, 360, 410, 445, 499, 520, 539, 580, 648, 676, 683, 767, 792, 831, 885, 894, 915, 972, 973, 986, 1012, 1067, 1084, 1122, 1134, 1183, 1191, 1238, 1286, 1291, 1337, 1348, 1356, 1371, 1377, 1378, 1398, 1399, 1457, 1465, 1481, 1492, 1504, 2168, 3022, 3045, 3052, 3058, 3066, 3095, 3099, 3109, 3119, 3169, 3189, 3458
Zero-point energy: 509.0 kJ/mol
Entropy at 298.15 K (vibrations below 60 cm^-1 counted as 60): 453.0 J/(mol K)
Rotational constants (GHz): 1.442, 0.598, 0.524

## C#C[C@@H]1CCC[C@@H](SC)O1, C8H12OS

22
C#C[C@@H]1CCC[C@@H](SC)O1
O -1.089 -0.024 -0.258
H 0.500 2.898 -0.731
H -0.391 -3.327 -0.324
H -1.823 -3.921 0.535
C -0.182 -0.618 0.666
C 1.445 0.071 -2.628
H 0.651 -1.058 0.105
C 0.570 0.488 -1.912
C 0.026 2.126 -0.125
H 2.208 -0.300 -3.267
C -1.331 -3.036 0.139
C 0.990 1.566 0.912
C -0.490 1.011 -1.032
H -0.840 2.567 0.371
H 1.288 2.347 1.611
H 1.896 1.215 0.414
S -1.037 -1.932 1.531
C 0.338 0.406 1.660
H -1.297 1.385 -1.660
H -0.504 0.767 2.255
H -1.975 -2.558 -0.593
H 1.048 -0.074 2.333

Vibrational wavenumbers, cm⁻¹: 66, 79, 116, 140, 165, 188, 252, 303, 314, 360, 404, 451, 503, 579, 643, 672, 678, 741, 788, 836, 882, 888, 906, 971, 979, 992, 1016, 1058, 1079, 1108, 1133, 1188, 1230, 1282, 1292, 1335, 1352, 1363, 1370, 1376, 1392, 1396, 1473, 1478, 1487, 1494, 1502, 2165, 3007, 3042, 3044, 3050, 3051, 3087, 3093, 3103, 3108, 3142, 3158, 3459
Zero-point energy: 483.3 kJ/mol
Entropy at 298.15 K (vibrations below 60 cm^-1 counted as 60): 425.4 J/(mol K)
Rotational constants (GHz): 1.725, 0.866, 0.678